Deprotonation enthalpies, calculated (isolated molecules, 298.15 K, ±0.5 kcal/mol)

**CS(=O)(=O)CNS(=O)(=O)CC=O**

{"ion_formed": "CS(=O)(=O)C[N-]S(=O)(=O)CC=O", "atom": "N", "deprotonation_enthalpy_kcal_per_mol": 324.4}
{"ion_formed": "CS(=O)(=O)CNS(=O)(=O)[CH-]C=O", "atom": "C", "deprotonation_enthalpy_kcal_per_mol": 327.1}
{"ion_formed": "CS(=O)(=O)[CH-]NS(=O)(=O)CC=O", "atom": "C", "deprotonation_enthalpy_kcal_per_mol": 347.1}
{"ion_formed": "[CH2-]S(=O)(=O)CNS(=O)(=O)CC=O", "atom": "C", "deprotonation_enthalpy_kcal_per_mol": 348.5}

**CS(=O)(=O)CNS(=O)(=O)CCN**

{"ion_formed": "CS(=O)(=O)C[N-]S(=O)(=O)CCN", "atom": "N", "deprotonation_enthalpy_kcal_per_mol": 328.9}
{"ion_formed": "CS(=O)(=O)[CH-]NS(=O)(=O)CCN", "atom": "C", "deprotonation_enthalpy_kcal_per_mol": 349.2}
{"ion_formed": "[CH2-]S(=O)(=O)CNS(=O)(=O)CCN", "atom": "C", "deprotonation_enthalpy_kcal_per_mol": 349.3}
{"ion_formed": "CS(=O)(=O)CNS(=O)(=O)[CH-]CN", "atom": "C", "deprotonation_enthalpy_kcal_per_mol": 353.1}

**CS(=O)(=O)CNS(=O)(=O)CCO**

{"ion_formed": "CS(=O)(=O)C[N-]S(=O)(=O)CCO", "atom": "N", "deprotonation_enthalpy_kcal_per_mol": 324.1}
{"ion_formed": "[CH2-]S(=O)(=O)CNS(=O)(=O)CCO", "atom": "C", "deprotonation_enthalpy_kcal_per_mol": 347.1}
{"ion_formed": "CS(=O)(=O)[CH-]NS(=O)(=O)CCO", "atom": "C", "deprotonation_enthalpy_kcal_per_mol": 347.6}
{"ion_formed": "CS(=O)(=O)CNS(=O)(=O)[CH-]CO", "atom": "C", "deprotonation_enthalpy_kcal_per_mol": 348.2}

**CS(=O)(=O)CNS(=O)(=O)CCc1ccccc1**

{"ion_formed": "CS(=O)(=O)C[N-]S(=O)(=O)CCc1ccccc1", "atom": "N", "deprotonation_enthalpy_kcal_per_mol": 332.5}
{"ion_formed": "[CH2-]S(=O)(=O)CNS(=O)(=O)CCc1ccccc1", "atom": "C", "deprotonation_enthalpy_kcal_per_mol": 348.7}
{"ion_formed": "CS(=O)(=O)[CH-]NS(=O)(=O)CCc1ccccc1", "atom": "C", "deprotonation_enthalpy_kcal_per_mol": 350.9}
{"ion_formed": "CS(=O)(=O)CNS(=O)(=O)[CH-]Cc1ccccc1", "atom": "C", "deprotonation_enthalpy_kcal_per_mol": 354.8}

**CS(=O)(=O)CNS(=O)(=O)CF**

{"ion_formed": "CS(=O)(=O)C[N-]S(=O)(=O)CF", "atom": "N", "deprotonation_enthalpy_kcal_per_mol": 324.5}
{"ion_formed": "[CH2-]S(=O)(=O)CNS(=O)(=O)CF", "atom": "C", "deprotonation_enthalpy_kcal_per_mol": 347.9}
{"ion_formed": "CS(=O)(=O)[CH-]NS(=O)(=O)CF", "atom": "C", "deprotonation_enthalpy_kcal_per_mol": 350.3}
{"ion_formed": "CS(=O)(=O)CNS(=O)(=O)[CH-]F", "atom": "C", "deprotonation_enthalpy_kcal_per_mol": 354.9}

**CS(=O)(=O)CNS(=O)(=O)CN**

{"ion_formed": "CS(=O)(=O)C[N-]S(=O)(=O)CN", "atom": "N", "deprotonation_enthalpy_kcal_per_mol": 327.6}
{"ion_formed": "[CH2-]S(=O)(=O)CNS(=O)(=O)CN", "atom": "C", "deprotonation_enthalpy_kcal_per_mol": 349.8}
{"ion_formed": "CS(=O)(=O)[CH-]NS(=O)(=O)CN", "atom": "C", "deprotonation_enthalpy_kcal_per_mol": 350.3}
{"ion_formed": "CS(=O)(=O)CNS(=O)(=O)[CH-]N", "atom": "C", "deprotonation_enthalpy_kcal_per_mol": 357.1}

**CS(=O)(=O)CNS(=O)(=O)Cc1ccccc1**

{"ion_formed": "CS(=O)(=O)C[N-]S(=O)(=O)Cc1ccccc1", "atom": "N", "deprotonation_enthalpy_kcal_per_mol": 328.9}
{"ion_formed": "CS(=O)(=O)CNS(=O)(=O)[CH-]c1ccccc1", "atom": "C", "deprotonation_enthalpy_kcal_per_mol": 344.6}
{"ion_formed": "CS(=O)(=O)[CH-]NS(=O)(=O)Cc1ccccc1", "atom": "C", "deprotonation_enthalpy_kcal_per_mol": 352.5}
{"ion_formed": "[CH2-]S(=O)(=O)CNS(=O)(=O)Cc1ccccc1", "atom": "C", "deprotonation_enthalpy_kcal_per_mol": 352.9}

**CS(=O)(=O)CS(=O)(=O)NCC(F)(F)F**

{"ion_formed": "CS(=O)(=O)CS(=O)(=O)[N-]CC(F)(F)F", "atom": "N", "deprotonation_enthalpy_kcal_per_mol": 324.0}
{"ion_formed": "CS(=O)(=O)[CH-]S(=O)(=O)NCC(F)(F)F", "atom": "C", "deprotonation_enthalpy_kcal_per_mol": 328.6}
{"ion_formed": "[CH2-]S(=O)(=O)CS(=O)(=O)NCC(F)(F)F", "atom": "C", "deprotonation_enthalpy_kcal_per_mol": 346.8}